Computed forces (eV/Å, ±0.009) and positions (Å), distorted molecules. Atoms in the order of the SMILES, hydrogens last

# ClC/C=C\OCCc1ccccc1

Energy above the relaxed shape: 0.690 eV

atom,Fx (eV/Å),Fy (eV/Å),Fz (eV/Å),x (Å),y (Å),z (Å)
Cl1,-0.257,-0.996,-0.281,-3.481,-1.034,-0.205
C2,0.456,0.239,1.452,-2.967,0.573,0.268
C3,-0.755,0.037,-1.215,-2.433,0.563,1.694
C4,1.453,0.517,1.308,-1.225,0.993,2.003
O5,-0.590,-0.151,0.401,-0.384,1.541,1.071
C6,0.467,-0.696,-2.377,0.985,1.425,1.405
C7,2.246,2.042,-0.590,1.492,-0.034,1.210
C8,-0.047,0.126,0.215,1.333,-0.506,-0.214
C9,3.832,0.232,-3.629,0.088,-1.092,-0.550
C10,-2.184,-0.316,0.230,-0.045,-1.519,-1.880
C11,-0.419,-0.408,-0.877,0.918,-1.282,-2.845
C12,1.628,0.834,2.937,2.088,-0.664,-2.544
C13,-3.075,-0.886,-0.877,2.351,-0.304,-1.179
H14,0.260,0.233,-0.303,-2.203,0.886,-0.415
H15,-0.185,0.431,-0.051,-3.852,1.177,0.185
H16,-0.243,-0.210,0.262,-3.081,0.237,2.479
H17,-0.566,-0.018,-1.534,-0.831,0.990,3.075
H18,0.278,0.471,1.457,1.143,1.750,2.390
H19,-0.317,-0.452,0.615,1.511,2.098,0.688
H20,-0.625,-1.059,1.051,0.955,-0.646,1.868
H21,-1.446,-0.379,-0.399,2.594,0.017,1.525
H22,-2.296,-0.463,2.344,-0.615,-1.336,0.125
H23,1.283,0.508,0.495,-1.018,-1.998,-2.205
H24,-0.225,-0.097,-0.126,0.760,-1.600,-3.862
H25,0.017,-0.065,-0.805,2.906,-0.474,-3.203
H26,1.313,0.523,0.298,3.223,0.195,-0.894

# CS(=O)(=O)/C=C/C=C/c1ccc(C(F)(F)F)cc1

Energy above the relaxed shape: 0.948 eV

atom,Fx (eV/Å),Fy (eV/Å),Fz (eV/Å),x (Å),y (Å),z (Å)
C1,0.237,-6.213,-3.937,4.338,4.028,-0.629
S2,-0.873,1.068,0.445,2.650,4.222,-0.800
O3,0.275,-0.129,0.138,2.240,4.173,-2.173
O4,-0.811,0.362,0.131,2.437,5.404,-0.018
C5,0.210,-0.081,-0.090,1.905,2.882,0.046
C6,0.014,0.007,0.007,1.128,2.015,-0.616
C7,-0.018,0.033,0.025,0.430,0.918,0.016
C8,-0.021,-0.032,0.012,-0.338,0.068,-0.690
C9,0.019,0.033,0.009,-1.083,-1.075,-0.164
C10,-0.009,-0.016,-0.029,-1.762,-1.901,-1.062
C11,-0.006,-0.002,0.025,-2.478,-3.007,-0.622
C12,0.008,0.014,-0.032,-2.521,-3.297,0.735
C13,-0.007,-0.029,0.020,-3.316,-4.462,1.242
F14,-0.009,0.011,-0.022,-2.674,-5.109,2.222
F15,0.007,0.014,0.011,-3.579,-5.350,0.280
F16,0.007,0.002,-0.004,-4.495,-4.070,1.748
C17,-0.013,-0.025,0.018,-1.855,-2.480,1.648
C18,0.017,0.017,0.002,-1.144,-1.381,1.202
H19,0.584,0.194,2.353,4.684,3.777,0.303
H20,-0.543,2.891,1.673,4.554,2.913,-1.267
H21,0.912,1.873,-0.722,4.879,4.670,-1.228
H22,0.003,0.016,0.006,2.073,2.851,1.114
H23,0.015,-0.014,-0.009,1.008,2.150,-1.685
H24,0.001,0.003,-0.015,0.552,0.801,1.086
H25,0.002,0.005,-0.009,-0.420,0.228,-1.760
H26,0.002,0.004,0.009,-1.726,-1.677,-2.120
H27,0.003,-0.004,-0.002,-2.996,-3.639,-1.328
H28,0.001,0.005,-0.002,-1.893,-2.712,2.703
H29,-0.006,-0.009,-0.013,-0.637,-0.756,1.924